Conformers, computed (gas phase, atoms numbered as in the SMILES, hydrogens last, ±0.4 kJ/mol)

**FC(F)(F)O[C@H]1C[C@@H]2[C@H](Oc3ccccc3)CCC[C@]23CNC[C@H]13**

conformer,shape,ΔE (kJ/mol)
1,F1-C2-O5-C6 176°; C2-O5-C6-C7 150°; C8-C9-O10-C11 164°; C9-O10-C11-C12 179°; C7 on C8 equatorial; O10 on C9 axial; C21 on C20 axial; C24 on C20 equatorial,0.0
2,F1-C2-O5-C6 -57°; C2-O5-C6-C7 99°; C8-C9-O10-C11 164°; C9-O10-C11-C12 -4°; C7 on C8 equatorial; O10 on C9 axial; C21 on C20 axial; C24 on C20 equatorial,0.6
3,F1-C2-O5-C6 55°; C2-O5-C6-C7 150°; C8-C9-O10-C11 83°; C9-O10-C11-C12 -174°; C7 on C8 equatorial; O10 on C9 axial; C21 on C20 axial; C24 on C20 equatorial,1.1
4,F1-C2-O5-C6 -177°; C2-O5-C6-C7 100°; C8-C9-O10-C11 167°; C9-O10-C11-C12 -9°; C7 on C8 equatorial; O10 on C9 axial; C21 on C20 axial; C24 on C20 equatorial,1.1
5,F1-C2-O5-C6 64°; C2-O5-C6-C7 93°; C8-C9-O10-C11 91°; C9-O10-C11-C12 -179°; C7 on C8 equatorial; O10 on C9 axial; C21 on C20 axial; C24 on C20 equatorial,8.3

**FC(F)(F)O[C@H]1C[C@H]2C[C@H]2N1**

conformer,shape,ΔE (kJ/mol)
1,F1-C2-O5-C6 55°; C2-O5-C6-C7 150°,0.0
2,F1-C2-O5-C6 -58°; C2-O5-C6-C7 101°,2.8
3,F1-C2-O5-C6 173°; C2-O5-C6-C7 156°,8.4
4,F1-C2-O5-C6 -176°; C2-O5-C6-C7 96°,12.2
5,F1-C2-O5-C6 -166°; C2-O5-C6-C7 -37°,22.4

**FC(F)(F)O[C@H]1C[C@@H]2C[C@@H]2N1**

conformer,shape,ΔE (kJ/mol)
1,F1-C2-O5-C6 52°; C2-O5-C6-C7 155°,0.0
2,F1-C2-O5-C6 -178°; C2-O5-C6-C7 101°,1.5
3,F1-C2-O5-C6 -175°; C2-O5-C6-C7 93°,3.4
4,F1-C2-O5-C6 39°; C2-O5-C6-C7 -82°,9.8